**Conformers, calculated (gas phase, atoms numbered as in the SMILES, hydrogens last, ±0.4 kJ/mol)**

Nc1ccc([C@H]2C=C(C=O)C2)cc1:

conformer	shape	ΔE (kJ/mol)
1	H14-N1-C2-C3 -156°; C4-C5-C6-C7 -44°; C7-C8-C9-O10 -179°	0.00
2	H14-N1-C2-C3 -156°; C4-C5-C6-C7 29°; C7-C8-C9-O10 -178°	4.46
3	H14-N1-C2-C3 156°; C4-C5-C6-C7 -41°; C7-C8-C9-O10 0°	8.73

CC1CC[C@H]2CCC[C@@H]2CC1:

conformer	shape	ΔE (kJ/mol)
1	differs in other angles	0.00
2	differs in other angles	7.36
3	differs in other angles	7.72
4	differs in other angles	15.99

C[C@@H]1CC[C@@H]2CCC[C@@H]2CC1:

conformer	shape	ΔE (kJ/mol)
1	differs in other angles	0.00
2	differs in other angles	6.75
3	differs in other angles	8.77

Fc1ccc(-c2nccc(C3CC3)n2)cc1:

conformer	shape	ΔE (kJ/mol)
1	C4-C5-C6-N7 180°; C9-C10-C11-C12 145°	0.00
2	C4-C5-C6-N7 -180°; C9-C10-C11-C12 34°	7.51
3	C4-C5-C6-N7 -180°; C9-C10-C11-C12 -65°	17.83